A relaxed molecule: calculated positions (Å); atoms in the order of the SMILES, hydrogens last

CC(=O)NCN(C)C(=O)CS:

Bonds of each atom but hydrogen, with their lengths:
C1: C2 1.51, H12 1.08, H13 1.09, H14 1.09
C2: C1 1.51, O3 1.23, N4 1.36
O3: C2 1.23
N4: C2 1.36, C5 1.44, H15 1.01
C5: N4 1.44, N6 1.45, H16 1.08, H17 1.09
N6: C5 1.45, C7 1.46, C8 1.35
C7: N6 1.46, H18 1.08, H19 1.09, H20 1.09
C8: N6 1.35, O9 1.22, C10 1.51
O9: C8 1.22
C10: C8 1.51, S11 1.82, H21 1.08, H22 1.08
S11: C10 1.82, H23 1.34

Double bonds: C2=O3, C8=O9

Angles: C1–C2–O3 122°, C1–C2–N4 116°, O3–C2–N4 122°, C2–N4–C5 120°, N4–C5–N6 114°, C5–N6–C7 120°, C5–N6–C8 116°, C7–N6–C8 124°, N6–C8–O9 122°, N6–C8–C10 118°, O9–C8–C10 120°, C8–C10–S11 111°

Positions:
C1 1.03 -0.03 -3.35
C2 -0.04 0.26 -2.33
O3 -1.15 -0.26 -2.38
N4 0.30 1.13 -1.34
C5 -0.58 1.31 -0.21
N6 -0.55 0.21 0.73
C7 -1.66 -0.74 0.78
C8 0.60 0.06 1.43
O9 1.54 0.83 1.29
C10 0.68 -1.07 2.43
S11 -0.12 -0.62 4.00
H12 0.57 -0.14 -4.32
H13 1.51 -0.97 -3.09
H14 1.79 0.75 -3.39
H15 1.28 1.33 -1.18
H16 -1.59 1.41 -0.59
H17 -0.27 2.22 0.30
H18 -2.52 -0.28 0.31
H19 -1.43 -1.65 0.22
H20 -1.91 -0.98 1.81
H21 1.73 -1.28 2.60
H22 0.19 -1.97 2.09
H23 0.59 0.50 4.19